**Computed enthalpies of isomers (gas phase, 298.15 K, from a machine-learned potential, ±0.009 eV)**

C10H11ClO

isomer: relative enthalpy (eV)
Cl[C@H]1CC[C@@H]1Oc1ccccc1: 0.000
Cl[C@H]1CC[C@H]1Oc1ccccc1: 0.101

C9H14O

C=C(C)C/C=C/CC(C)=O: 0.000
C=C(C)C/C=C\CC(C)=O: 0.033